## Isomers (calculated, gas phase, 298.15 K, machine-learned potential, ±0.5 kcal/mol)

### C6H11BrO3

isomer	enthalpy above the lowest of these (kcal/mol)
COC(Br)(C[C@H]1CO1)OC	51.0
COC[C@H](Br)CC(=O)OC	15.9
COCC[C@H](Br)OC(C)=O	12.8
COC(=O)CC[C@H](Br)OC	10.5
CO[C@H](Br)CCOC(C)=O	8.8
COCCC[C@H](Br)C(=O)O	7.4
CC(=O)OC[C@H](Br)CCO	2.8
O=C(O)[C@H](Br)CCCCO	0.0

### C7H7ClN2O2

isomer	enthalpy above the lowest of these (kcal/mol)
O=[N+]([O-])c1cccc(NCCl)c1	80.1
O=C(O)N(CCl)c1ccncc1	8.8
N#CC[C@H]1C(=O)NC(=O)[C@@H]1CCl	0.0